Computed effects of one substituent (gas phase, 298.15 K, from a machine-learned potential, ±2 kJ/mol):

**Bond dissociation enthalpy**

substituent	molecule	product	bond dissociation enthalpy (kJ/mol)
acetamido	CC(=O)Nc1cocc1C(N)=O	CC(=O)Nc1co[c]c1C(N)=O + [H]	496
hydroxymethyl	NC(=O)c1cocc1CO	NC(=O)c1[c]occ1CO + [H]	496
cyclopropyl	NC(=O)c1cocc1C1CC1	NC(=O)c1[c]occ1C1CC1 + [H]	502
phenyl	NC(=O)c1cocc1-c1ccccc1	NC(=O)c1[c]occ1-c1ccccc1 + [H]	507
formyl	NC(=O)c1cocc1C=O	NC(=O)c1[c]occ1C=O + [H]	512

substituent	molecule	product	bond dissociation enthalpy (kJ/mol)
hydroxymethyl	N#Cc1cccc(CO)c1	N#Cc1[c]c(CO)ccc1 + [H]	478
H	N#Cc1ccccc1	N#Cc1[c]cccc1 + [H]	479
mercapto	N#Cc1cccc(S)c1	N#Cc1[c]c(S)ccc1 + [H]	479
chloromethyl	N#Cc1cccc(CCl)c1	N#Cc1[c]c(CCl)ccc1 + [H]	481
trifluoromethyl	N#Cc1cccc(C(F)(F)F)c1	N#Cc1[c]c(C(F)(F)F)ccc1 + [H]	486

**Proton affinity**

substituent	molecule	product	proton affinity (kJ/mol)
trifluoromethyl	N#CCNC(=O)CC(F)(F)F	N#CCNC(=[OH+])CC(F)(F)F	811
chloro	N#CCNC(=O)CCl	N#CCNC(=[OH+])CCl	817
tert-butyl	CC(C)(C)CC(=O)NCC#N	CC(C)(C)CC(=[OH+])NCC#N	867
hydroxymethyl	N#CCNC(=O)CCO	N#CCNC(=[OH+])CCO	882
carbamoyl	N#CCNC(=O)CC(N)=O	N#CCNC(=[OH+])CC(N)=O	886